Vibrations, computed (gas phase, harmonic)

**COC[C@@H](C)CC(N)=O, C6H13NO2**

Frequencies (harmonic, cm-1): 48, 83, 124, 150, 173, 189, 225, 251, 292, 381, 418, 442, 456, 490, 549, 626, 741, 845, 886, 909, 955, 983, 1011, 1073, 1117, 1146, 1154, 1187, 1197, 1236, 1240, 1272, 1325, 1338, 1361, 1412, 1426, 1434, 1482, 1492, 1500, 1507, 1509, 1513, 1528, 1629, 1762, 2977, 2997, 3018, 3039, 3046, 3056, 3074, 3114, 3125, 3130, 3139, 3573, 3714
Zero-point energy: 509 kJ/mol
Entropy at 298.15 K (vibrations below 60 cm^-1 counted as 60): 420.1 J/(mol K)
Rotational constants (GHz): 2.119, 1.229, 0.897

**Nc1nncc(C#Cc2nnon2)c1C(F)(F)F, C8H3F3N6O**

Frequencies (harmonic, cm-1): 17, 27, 34, 54, 87, 139, 158, 193, 208, 253, 294, 318, 351, 373, 404, 443, 455, 500, 513, 525, 556, 593, 621, 625, 645, 647, 654, 658, 745, 752, 807, 842, 908, 952, 1017, 1045, 1070, 1086, 1111, 1154, 1167, 1212, 1243, 1265, 1316, 1356, 1419, 1472, 1496, 1563, 1583, 1621, 1661, 2308, 3214, 3596, 3724
Zero-point energy: 317 kJ/mol
Entropy at 298.15 K (vibrations below 60 cm^-1 counted as 60): 517.1 J/(mol K)
Rotational constants (GHz): 0.858, 0.213, 0.176